Computed conformers of C=C[C@@H](C#CC)C[C@@H](C=C)B(O)O (isolated molecules, atoms numbered as in the SMILES, hydrogens last, ±0.4 kJ/mol):

conformer,shape,ΔE (kJ/mol)
1,C1-C2-C3-C4 125°; C2-C3-C7-C8 65°; C3-C7-C8-C9 64°; C7-C8-C9-C10 -137°; C7-C8-B11-O12 -153°,0.00
2,C1-C2-C3-C4 122°; C2-C3-C7-C8 64°; C3-C7-C8-C9 64°; C7-C8-C9-C10 -123°; C7-C8-B11-O12 105°,19.48
3,C1-C2-C3-C4 125°; C2-C3-C7-C8 66°; C3-C7-C8-C9 68°; C7-C8-C9-C10 15°; C7-C8-B11-O12 162°,20.28
4,C1-C2-C3-C4 -9°; C2-C3-C7-C8 60°; C3-C7-C8-C9 164°; C7-C8-C9-C10 -124°; C7-C8-B11-O12 149°,23.96
5,C1-C2-C3-C4 -11°; C2-C3-C7-C8 55°; C3-C7-C8-C9 162°; C7-C8-C9-C10 -128°; C7-C8-B11-O12 132°,24.56